Enthalpies of isomers, calculated (gas phase, 298.15 K)

**C12H15FO2 (±1 kJ/mol)**

{"isomer": "O[C@@H](C1CC1)[C@H](O)Cc1ccc(F)cc1", "delta_h_relative_to_the_lowest_isomer_listed_kj_per_mol": 2.8}
{"isomer": "O[C@H](Cc1ccc(F)cc1)[C@H](O)C1CC1", "delta_h_relative_to_the_lowest_isomer_listed_kj_per_mol": 0.0}

**C6H7FO (±0.8 kJ/mol)**

{"isomer": "CC#C[C@H]1O[C@@H]1CF", "delta_h_relative_to_the_lowest_isomer_listed_kj_per_mol": 1.1}
{"isomer": "CC#C[C@H]1O[C@H]1CF", "delta_h_relative_to_the_lowest_isomer_listed_kj_per_mol": 0.0}

**C7H10F3O2P (±1 kJ/mol)**

{"isomer": "CP(C)/C=C\\[C@H](C=O)OC(F)(F)F", "delta_h_relative_to_the_lowest_isomer_listed_kj_per_mol": 0.6}
{"isomer": "CP(C)/C=C/[C@H](C=O)OC(F)(F)F", "delta_h_relative_to_the_lowest_isomer_listed_kj_per_mol": 0.0}

**C8H10O (±1.7 kJ/mol)**

{"isomer": "C(=CC1CC1)=C[C@H]1CO1", "delta_h_relative_to_the_lowest_isomer_listed_kj_per_mol": 275.0}
{"isomer": "CC#C[C@H]1O[C@@H]1C1CC1", "delta_h_relative_to_the_lowest_isomer_listed_kj_per_mol": 261.1}
{"isomer": "C=CCC=C=C[C@H]1CO1", "delta_h_relative_to_the_lowest_isomer_listed_kj_per_mol": 253.9}
{"isomer": "CC#CC1=C[C@H](OC)C1", "delta_h_relative_to_the_lowest_isomer_listed_kj_per_mol": 244.9}
{"isomer": "C#CC/C=C/COC=C", "delta_h_relative_to_the_lowest_isomer_listed_kj_per_mol": 234.8}
{"isomer": "C#CC/C=C/C=C/CO", "delta_h_relative_to_the_lowest_isomer_listed_kj_per_mol": 195.0}
{"isomer": "C=C(C#CC)/C=C/OC", "delta_h_relative_to_the_lowest_isomer_listed_kj_per_mol": 194.3}
{"isomer": "C#C[C@H](O)/C=C/C(=C)C", "delta_h_relative_to_the_lowest_isomer_listed_kj_per_mol": 190.1}
{"isomer": "C#C[C@H]1CO[C@H](C=C)C1", "delta_h_relative_to_the_lowest_isomer_listed_kj_per_mol": 175.4}
{"isomer": "C=C(C)C1=C[C@H](C=O)C1", "delta_h_relative_to_the_lowest_isomer_listed_kj_per_mol": 105.4}
{"isomer": "C=C/C=C/C(=O)C1CC1", "delta_h_relative_to_the_lowest_isomer_listed_kj_per_mol": 84.4}
{"isomer": "CC(C)=Cc1ccco1", "delta_h_relative_to_the_lowest_isomer_listed_kj_per_mol": 0.0}

**C9H15N5O5S2 (±1.3 kJ/mol)**

{"isomer": "NS(=O)(=O)[C@]12CCC[C@]1(NS(=O)(=O)c1ncc[nH]1)OCN2", "delta_h_relative_to_the_lowest_isomer_listed_kj_per_mol": 85.6}
{"isomer": "NS(=O)(=O)[C@]12CCC[C@@]1(NS(=O)(=O)c1ncc[nH]1)OCN2", "delta_h_relative_to_the_lowest_isomer_listed_kj_per_mol": 0.0}

**C8H11NO (±0.8 kJ/mol)**

{"isomer": "C=C(C)C/C(O)=C\\CC#N", "delta_h_relative_to_the_lowest_isomer_listed_kj_per_mol": 8.9}
{"isomer": "C=C(C)C/C(O)=C/CC#N", "delta_h_relative_to_the_lowest_isomer_listed_kj_per_mol": 0.0}

**C7H10O3 (±1.9 kJ/mol)**

{"isomer": "CO[C@H](C=O)/C=C/[C@H]1CO1", "delta_h_relative_to_the_lowest_isomer_listed_kj_per_mol": 251.7}
{"isomer": "CC(=O)/C=C/COC(C)=O", "delta_h_relative_to_the_lowest_isomer_listed_kj_per_mol": 6.1}
{"isomer": "CC[C@H](C=O)/C=C/C(=O)O", "delta_h_relative_to_the_lowest_isomer_listed_kj_per_mol": 0.0}

**C9H12N2 (±2 kJ/mol)**

{"isomer": "c1nncc2c1CCCCC2", "delta_h_relative_to_the_lowest_isomer_listed_kj_per_mol": 94.4}
{"isomer": "c1cnc2c(c1)CCNCC2", "delta_h_relative_to_the_lowest_isomer_listed_kj_per_mol": 32.9}
{"isomer": "c1nc2c([nH]1)C[C@H]1CCC[C@@H]21", "delta_h_relative_to_the_lowest_isomer_listed_kj_per_mol": 25.4}
{"isomer": "c1cnc2c(c1)CCCCN2", "delta_h_relative_to_the_lowest_isomer_listed_kj_per_mol": 0.0}